# Computed tautomeric equilibria (gas phase, 298.15 K, ±0.4 kcal/mol)

| tautomer A | tautomer B | ΔH (A to B) (kcal/mol) | ΔG (A to B) (kcal/mol) |
| --- | --- | --- | --- |
| CCCN(C)C(=O)CS | CCCN(C)C(O)C=S | 27.3 | 28.4 |
| CCCN(C)C(=O)CS | CCCN(C)C(O)=CS | 16.8 | 17.9 |
| CCN(C)C(=O)CBr | CCN(C)C(O)=CBr | 20.5 | 21.1 |
| CCN(C)C(=O)CC#N | CCN(C)C(O)=CC#N | 12.4 | 12.7 |
| CCN(C)C(=O)CC=O | CCN(C)C(=O)C=CO | -3.8 | -2.5 |
| CCN(C)C(=O)CC=O | CCN(C)C(O)=CC=O | 0.1 | 1.4 |
| CCN(C)C(=O)CCO | CCN(C)C(O)=CCO | 22.5 | 23.2 |
| CCN(C)C(=O)CF | CCN(C)C(O)=CF | 23.2 | 23.8 |
| CCN(C)C(=O)CN | CCN(C)C(O)C=N | 20.6 | 22.0 |
| CCN(C)C(=O)CN | CCN(C)C(O)=CN | 22.8 | 24.0 |
| CCN(C)C(=O)CS | CCN(C)C(O)=CS | 16.8 | 17.8 |
| CCN(C)C(=O)CS | CCN(C)C(O)C=S | 27.2 | 28.3 |